**Enthalpies of isomers of C18H33N3S (computed, gas phase, 298.15 K, ±0.9 kcal/mol)**

isomer: ΔH relative to the lowest isomer listed (kcal/mol)
C1CNCCCN(CC[C@@]23CCC[C@@H]2[C@H]2CSCC[C@H]2N3)C1: 0.0
NN[C@@H]1CC[C@H]2CCC[C@@H](CS[C@@H]3C[C@H]4CC[C@H]4C3)[C@@H]2CN1: 20.6